Heats of reaction, calculated (gas phase, 298.15 K, ±2 kJ/mol)

reaction: type; heat of reaction (kJ/mol); Gibbs energy of reaction (kJ/mol); log10 K
CO + O=C(O)CC(=S)S -> COC(=O)CC(=S)S + O: reverse of the hydrolysis of the C(=O)-O bond; -24.7; -18.1; 3.2
O=C(CC(=S)S)OCCl + Cl -> COC(=O)CC(=S)S + ClCl: reverse of the chlorination of a saturated carbon; 114.3; 111.2; -19.5
O=C(CC=S)OCCl + Cl -> COC(=O)CC=S + ClCl: reverse of the chlorination of a saturated carbon; 116.3; 112.7; -19.8
CO + O=C(O)CC=S -> COC(=O)CC=S + O: reverse of the hydrolysis of the C(=O)-O bond; -21.6; -16.2; 2.8
COC(=S)CCl + Br -> COC(=S)CBr + Cl: reverse of the exchange of bromine for chlorine; -12.1; -11.7; 2.0
S=C(CBr)OCCl + Cl -> COC(=S)CBr + ClCl: reverse of the chlorination of a saturated carbon; 113.1; 110.5; -19.4
CCC(F)(F)F + COC=S -> COC(=S)CC(F)(F)F + C: reverse of the exchange of groups with methane; -14.0; -4.9; 0.9
CC(F)(F)F + COC(C)=S -> COC(=S)CC(F)(F)F + C: reverse of the exchange of groups with methane; 12.7; 20.8; -3.6
CCC(=S)OC + FCF -> COC(=S)CC(F)F + C: reverse of the exchange of groups with methane; -31.7; -23.5; 4.1
CC(F)F + COC(C)=S -> COC(=S)CC(F)F + C: reverse of the exchange of groups with methane; 0.9; 11.1; -1.9
CCC(N)=O + COC=S -> COC(=S)CC(N)=O + C: reverse of the exchange of groups with methane; -32.0; -18.9; 3.3
COC(=S)CC(=O)O + N -> COC(=S)CC(N)=O + O: reverse of the hydrolysis of the C(=O)-N bond; -10.6; -9.6; 1.7
CCCCCC(=S)OC -> COC(=S)CC1CCC1 + [H][H]: reverse of the opening of the four-membered ring with hydrogen; 140.8; 112.1; -19.6
CC1CCC1 + COC(C)=S -> COC(=S)CC1CCC1 + C: reverse of the exchange of groups with methane; -12.5; -2.4; 0.4
COC(=S)CCC(O)Cl + Cl -> COC(=S)CCCO + ClCl: reverse of the chlorination of a saturated carbon; 139.4; 139.2; -24.4
COC(=S)CCC=O + [H][H] -> COC(=S)CCCO: reverse of the loss of hydrogen from the alcohol; -73.9; -33.7; 5.9
NCCC(=S)OCCl + Cl -> COC(=S)CCN + ClCl: reverse of the chlorination of a saturated carbon; 112.8; 111.0; -19.4
COC(=S)C(Cl)CN + Cl -> COC(=S)CCN + ClCl: reverse of the chlorination of a saturated carbon; 115.7; 114.1; -20.0
CCCl + COC=S -> COC(=S)CCl + C: reverse of the exchange of groups with methane; -16.5; -9.3; 1.6
COC(=S)C(Cl)Cl + Cl -> COC(=S)CCl + ClCl: reverse of the chlorination of a saturated carbon; 103.4; 100.4; -17.6
CC(=O)OCC(=S)OCCl + Cl -> COC(=S)COC(C)=O + ClCl: reverse of the chlorination of a saturated carbon; 110.2; 108.2; -19.0
CC + COC(=S)COC=O -> COC(=S)COC(C)=O + C: reverse of the exchange of groups with methane; -44.7; -43.0; 7.5
S=C(CS)OCCl + Cl -> COC(=S)CS + ClCl: reverse of the chlorination of a saturated carbon; 113.2; 110.9; -19.4
COC(C)=S + CS -> COC(=S)CS + C: reverse of the exchange of groups with methane; -8.4; 1.0; -0.2